Bonds broken and formed (calculated, isolated molecules, 298.15 K, bond dissociation enthalpies in kJ/mol, from a machine-learned potential, ±2 kJ/mol)

CC(=O)Oc1ccnc([N+](=O)[O-])c1 + Br -> CBr + O=COc1ccnc([N+](=O)[O-])c1: ΔH 56 kJ/mol
  broken: C-C in CC(=O)Oc1ccnc([N+](=O)[O-])c1 396, Br-H in Br 365
  formed: C-Br in CBr 294, C-H in O=COc1ccnc([N+](=O)[O-])c1 411